**Computed bond strengths (gas phase, 298.15 K, ±0.02 eV)**

CC(=O)c1cscc1F

bond: radicals formed | bond dissociation enthalpy (eV)
C-C: methyl radical, [CH3] + O=[C]c1cscc1F | 3.745
C-C: acetyl radical, C[C]=O + Fc1[c]csc1 | 4.406
C-F: CC(=O)c1[c]csc1 + fluorine atom, [F] | 5.389
C-H: [CH2]C(=O)c1cscc1F + hydrogen atom, [H] | 4.168
C-H: CC(=O)c1[c]scc1F + hydrogen atom, [H] | 5.172
C-H: CC(=O)c1cs[c]c1F + hydrogen atom, [H] | 5.207

CC(=O)c1cscc1N

C-C: methyl radical, [CH3] + Nc1cscc1[C]=O | 3.723
C-C: acetyl radical, C[C]=O + Nc1[c]csc1 | 4.542
C-N: CC(=O)c1[c]csc1 + amino radical, [NH2] | 4.673
C-H: [CH2]C(=O)c1cscc1N + hydrogen atom, [H] | 4.202
C-H: CC(=O)c1[c]scc1N + hydrogen atom, [H] | 5.079
C-H: CC(=O)c1cs[c]c1N + hydrogen atom, [H] | 5.157
N-H: CC(=O)c1cscc1[NH] + hydrogen atom, [H] | 3.970

CC(=O)c1cscc1N(C)C

C-C: methyl radical, [CH3] + CN(C)c1cscc1[C]=O | 3.610
C-C: acetyl radical, C[C]=O + CN(C)c1[c]csc1 | 4.228
C-N: CC(=O)c1[c]csc1 + C[N]C | 4.085
C-N: C[N]c1cscc1C(C)=O + methyl radical, [CH3] | 2.916
C-H: [CH2]C(=O)c1cscc1N(C)C + hydrogen atom, [H] | 4.209
C-H: CC(=O)c1[c]scc1N(C)C + hydrogen atom, [H] | 5.049
C-H: CC(=O)c1cs[c]c1N(C)C + hydrogen atom, [H] | 5.102
C-H: [CH2]N(C)c1cscc1C(C)=O + hydrogen atom, [H] | 4.021